Relaxed molecules, calculated positions (Å). Atoms in no particular order

21
C5H11NO3Si
O -0.427 3.111 -0.705
H -2.388 3.762 -0.502
H 1.497 1.409 -0.352
C 0.866 -2.512 0.932
C -0.525 1.979 -0.007
O -1.330 1.787 0.870
H -0.265 -5.001 0.709
C 1.156 -1.292 0.100
H 0.180 -2.297 1.751
O 2.030 -1.272 -0.752
H -1.011 -3.363 -0.883
Si 0.163 -3.881 -0.152
H 1.808 -2.864 1.353
H -1.161 4.965 -0.984
H -1.254 4.393 0.704
C 0.502 0.975 -0.460
H -0.358 -0.224 1.029
H 1.175 -4.354 -1.108
C -1.376 4.122 -0.341
N 0.357 -0.220 0.322
H 0.364 0.777 -1.524

Bonds of each atom but hydrogen, with their lengths:
O1: C5 1.334, C19 1.434
C4: C8 1.505, H9 1.090, Si12 1.882, H13 1.090
C5: O1 1.334, O6 1.206, C16 1.506
O6: C5 1.206
C8: C4 1.505, O10 1.221, N20 1.355
O10: C8 1.221
Si12: C4 1.882, H7 1.476, H11 1.477, H18 1.470
C16: H3 1.091, C5 1.506, N20 1.435, H21 1.091
C19: O1 1.434, H2 1.086, H14 1.082, H15 1.086
N20: C8 1.355, C16 1.435, H17 1.006

Double bonds: C5=O6, C8=O10

SMILES: COC(=O)CNC(=O)C[SiH3]

Atoms in the order of the SMILES: C19, O1, C5, O6, C16, N20, C8, O10, C4, Si12


18
C8H10
C -0.251 -1.148 1.432
H -2.855 -0.060 -1.619
C 1.825 0.812 -1.097
H 2.174 -1.144 -0.430
H -0.810 0.932 1.884
H -1.450 1.553 -0.500
C 0.782 -0.198 0.896
C -1.497 0.536 -0.126
H -0.220 -1.406 2.479
C 1.350 -0.429 -0.485
C -0.654 0.251 1.058
H -2.368 -1.367 -0.409
H 2.540 2.761 -2.007
C 2.204 1.851 -1.577
H 1.483 0.218 1.605
C -2.279 -0.345 -0.751
H 0.586 -0.869 -1.126
H -0.562 -1.949 0.776

Bonds of each atom but hydrogen, with their lengths:
C1: C7 1.502, H9 1.079, C11 1.503, H18 1.081
C3: C10 1.463, C14 1.206
C7: C1 1.502, C10 1.511, C11 1.513, H15 1.080
C8: H6 1.085, C11 1.481, C16 1.334
C10: C3 1.463, H4 1.092, C7 1.511, H17 1.090
C11: C1 1.503, H5 1.082, C7 1.513, C8 1.481
C14: C3 1.206, H13 1.061
C16: H2 1.080, C8 1.334, H12 1.081

Double bond: C8=C16
Triple bond: C3#C14

SMILES: C#CC[C@@H]1C[C@@H]1C=C

Atoms in the order of the SMILES: C14, C3, C10, C7, C1, C11, C8, C16